Computed positions (Å), a relaxed molecule. Atoms in no particular order

Positions:
H1 3.388 0.580 2.423
H2 3.195 2.085 1.523
C3 -1.849 -1.563 -1.565
H4 -2.729 -0.077 -0.789
H5 -1.770 1.303 1.053
H6 -1.043 -0.886 0.977
H7 3.894 0.671 0.735
C8 0.712 0.214 0.686
N9 -1.570 0.929 0.135
H10 -1.138 1.677 -0.395
H11 -0.238 -0.201 -1.874
O12 -2.971 -0.890 -1.288
C13 1.811 0.577 1.028
C14 -0.548 -0.918 -1.108
C15 3.142 1.001 1.450
H16 0.204 -1.700 -1.074
C17 -0.624 -0.196 0.242
O18 -1.868 -2.606 -2.159

Bonds of each atom but hydrogen, with their lengths:
C3: O12 1.337, C14 1.522, O18 1.200
C8: C13 1.207, C17 1.466
N9: H5 1.011, H10 1.013, C17 1.474
O12: C3 1.337, H4 0.984
C13: C8 1.207, C15 1.459
C14: C3 1.522, H11 1.094, H16 1.085, C17 1.533
C15: H1 1.088, H2 1.088, H7 1.089, C13 1.459
C17: H6 1.092, C8 1.466, N9 1.474, C14 1.533
O18: C3 1.200

Double bond: C3=O18
Triple bond: C8#C13

C17 [C@@H]: H6, N9, C14 clockwise seen from C8

SMILES: CC#C[C@@H](N)CC(=O)O

Atoms in the order of the SMILES: C15, C13, C8, C17, N9, C14, C3, O18, O12